Isomers (computed, gas phase, 298.15 K, machine-learned potential, ±0.7 kcal/mol)

**C5H12BN3O3**

isomer	relative enthalpy (kcal/mol)
NC(=O)[C@@H]1CCN(B(O)O)CN1	0.0
O=CC[C@@H]1C[C@H](NNB(O)O)N1	55.6
O/N=C/[C@@H]1C[C@H](B(O)O)NCN1	74.3

**C14H20BrFN2OS**

isomer	relative enthalpy (kcal/mol)
CC(=O)[C@@H]1CCC[C@@H](F)[C@H](Br)[C@@H]1CCCc1nncs1	0.0
CN(C)[C@@]1(COc2ccccc2)CN[C@](F)(S)C[C@H]1Br	7.7